# Computed binding of pairs of molecules (gas phase, best geometry found, against the relaxed molecules far apart, machine-learned potential, ±0.1 kcal/mol)

pair: interaction energy (kcal/mol) | closest contact
C=C(S)[C@@H]1CO1 with hydrogen chloride, Cl: -5.7 | O···H 1.81 Å